Calculated effects of one substituent (gas phase, 298.15 K, ±0.02 eV):

**Bond dissociation enthalpy**

substituent	molecule	product	bond dissociation enthalpy (eV)
ethynyl	C#CC1CCN(C(=O)O)CC1	C#C[C]1CCN(C(=O)O)CC1 + [H]	3.789
acetyl	CC(=O)C1CCN(C(=O)O)CC1	CC(=O)[C]1CCN(C(=O)O)CC1 + [H]	3.853
amino	NC1CCN(C(=O)O)CC1	N[C]1CCN(C(=O)O)CC1 + [H]	3.950
dimethylamino	CN(C)C1CCN(C(=O)O)CC1	CN(C)[C]1CCN(C(=O)O)CC1 + [H]	3.975
carbamoyl	NC(=O)C1CCN(C(=O)O)CC1	NC(=O)[C]1CCN(C(=O)O)CC1 + [H]	3.989
mercapto	O=C(O)N1CCC(S)CC1	O=C(O)N1CC[C](S)CC1 + [H]	4.044
chloro	O=C(O)N1CCC(Cl)CC1	O=C(O)N1CC[C](Cl)CC1 + [H]	4.184
tert-butyl	CC(C)(C)C1CCN(C(=O)O)CC1	CC(C)(C)[C]1CCN(C(=O)O)CC1 + [H]	4.229
ethyl	CCC1CCN(C(=O)O)CC1	CC[C]1CCN(C(=O)O)CC1 + [H]	4.230
aminomethyl	NCC1CCN(C(=O)O)CC1	NC[C]1CCN(C(=O)O)CC1 + [H]	4.236
benzyl	O=C(O)N1CCC(Cc2ccccc2)CC1	O=C(O)N1CC[C](Cc2ccccc2)CC1 + [H]	4.249
trifluoromethyl	O=C(O)N1CCC(C(F)(F)F)CC1	O=C(O)N1CC[C](C(F)(F)F)CC1 + [H]	4.323

substituent	molecule	product	bond dissociation enthalpy (eV)
H	CC(=O)c1ccccc1	CC(=O)c1c[c]ccc1 + [H]	4.888
methoxycarbonyl	COC(=O)c1ccccc1C(C)=O	COC(=O)c1cc[c]cc1C(C)=O + [H]	4.894
acetyl	CC(=O)c1ccccc1C(C)=O	CC(=O)c1c[c]ccc1C(C)=O + [H]	4.895
methylthio	CSc1ccccc1C(C)=O	CSc1cc[c]cc1C(C)=O + [H]	4.901
benzyl	CC(=O)c1ccccc1Cc1ccccc1	CC(=O)c1c[c]ccc1Cc1ccccc1 + [H]	4.903
hydroxymethyl	CC(=O)c1ccccc1CO	CC(=O)c1c[c]ccc1CO + [H]	4.907
cyano	CC(=O)c1ccccc1C#N	CC(=O)c1c[c]ccc1C#N + [H]	4.908
trifluoromethyl	CC(=O)c1ccccc1C(F)(F)F	CC(=O)c1c[c]ccc1C(F)(F)F + [H]	4.908
mercapto	CC(=O)c1ccccc1S	CC(=O)c1c[c]ccc1S + [H]	4.928
fluoro	CC(=O)c1ccccc1F	CC(=O)c1c[c]ccc1F + [H]	4.930
hydroxy	CC(=O)c1ccccc1O	CC(=O)c1c[c]ccc1O + [H]	4.943
amino	CC(=O)c1ccccc1N	CC(=O)c1c[c]ccc1N + [H]	4.946

**Condensation of the acid with methylamine with CN**

substituent	molecule	product	reaction enthalpy (eV)
fluoro	O=C(O)CC(=O)F	CNC(=O)CC(=O)F + O	-0.438
4-cyanophenyl	N#Cc1ccc(C(=O)CC(=O)O)cc1	CNC(=O)CC(=O)c1ccc(C#N)cc1 + O	-0.425
4-nitrophenyl	O=C(O)CC(=O)c1ccc([N+](=O)[O-])cc1	CNC(=O)CC(=O)c1ccc([N+](=O)[O-])cc1 + O	-0.424
ethynyl	C#CC(=O)CC(=O)O	C#CC(=O)CC(=O)NC + O	-0.423
4-(trifluoromethyl)phenyl	O=C(O)CC(=O)c1ccc(C(F)(F)F)cc1	CNC(=O)CC(=O)c1ccc(C(F)(F)F)cc1 + O	-0.422
4-fluorophenyl	O=C(O)CC(=O)c1ccc(F)cc1	CNC(=O)CC(=O)c1ccc(F)cc1 + O	-0.407
2-thienyl	O=C(O)CC(=O)c1cccs1	CNC(=O)CC(=O)c1cccs1 + O	-0.392
2-oxopropyl	CC(=O)CC(=O)CC(=O)O	CNC(=O)CC(=O)CC(C)=O + O	-0.380
cyclopropyl	O=C(O)CC(=O)C1CC1	CNC(=O)CC(=O)C1CC1 + O	-0.379
cyanomethyl	N#CCC(=O)CC(=O)O	CNC(=O)CC(=O)CC#N + O	-0.366
trimethylsilyl	C[Si](C)(C)C(=O)CC(=O)O	CNC(=O)CC(=O)[Si](C)(C)C + O	-0.356
formyl	O=CC(=O)CC(=O)O	CNC(=O)CC(=O)C=O + O	-0.344